# Bonds broken and formed, calculated (gas phase, 298.15 K, bond dissociation enthalpies in kJ/mol, machine-learned potential, ±3 kJ/mol)

Cc1ccc(C(CC2CC2)C(=O)O)cc1 + ClCl -> O=C(O)C(Cl)CC1CC1 + Cc1ccc(Cl)cc1: ΔH -76.8 kJ/mol
  broken: C-C in Cc1ccc(C(CC2CC2)C(=O)O)cc1 401.9, Cl-Cl in ClCl 242.0
  formed: C-Cl in O=C(O)C(Cl)CC1CC1 313.9, C-Cl in Cc1ccc(Cl)cc1 406.8

CC(=O)OCC(=O)C=CCC#N + ClCl -> Cl + N#CCC=CC(=O)COC(=O)CCl: ΔH -95.4 kJ/mol
  broken: H-C in CC(=O)OCC(=O)C=CCC#N 413.5, Cl-Cl in ClCl 242.0
  formed: H-Cl in Cl 431.1, C-Cl in N#CCC=CC(=O)COC(=O)CCl 319.8